Calculated proton affinities (isolated molecules, 298.15 K, ±0.6 kcal/mol)

O=NC(CC1CO1)c1ccc(Cl)cc1

ion formed,atom,proton affinity (kcal/mol)
O=NC(CC1C[OH+]1)c1ccc(Cl)cc1,O,195.5

O=NC(CCc1ccccc1)C(=O)O

ion formed,atom,proton affinity (kcal/mol)
O=NC(CCc1ccccc1)C(O)=[OH+],O,197.7
O=NC(CCc1ccccc1)C(=O)[OH2+],O,182.6

O=NC(CCl)COC(F)(F)F

ion formed,atom,proton affinity (kcal/mol)
O=NC(CCl)C[OH+]C(F)(F)F,O,168.9

O=NC(CCl)Oc1ccccc1

ion formed,atom,proton affinity (kcal/mol)
O=NC(CCl)[OH+]c1ccccc1,O,185.6